Molecules in contact (computed, gas phase, best geometry found, against the relaxed molecules far apart, ±0.4 kJ/mol)

pair: energy gained on contact (kJ/mol) | closest contact
C=C(C)[P@@H]C with C (methane): 5.9 | H···H 2.74 Å
O=COCBr with C1CCOC1 (tetrahydrofuran): 24.4 | H···O 2.48 Å
S (hydrogen sulfide) with c1ccc2ccccc2c1 (naphthalene): 16.0 | H···C 2.94 Å
[Br-] (bromide) with NC(N)=O (urea): 100.8 | Br···H 2.45 Å